**Geometry (calculated, isolated molecules, Å, at the energy minimum)**

**CS[C@@H]1CCC[C@@H](C)CC1, C9H18S**

28
CS[C@@H]1CCC[C@@H](C)CC1 C9H18S
C 3.986 0.135 -0.175
H 1.422 1.205 -0.202
C -1.112 0.992 1.216
H -2.708 1.008 -1.373
H 0.744 1.712 2.043
C -1.838 -0.314 0.886
H -1.187 1.697 0.384
H -1.955 -1.839 -0.592
H -2.896 -0.221 1.144
H -1.439 -1.096 1.536
H 3.913 1.101 -0.672
S 2.910 0.080 1.268
H 5.003 -0.001 0.185
C 0.828 -0.850 -0.316
H -0.302 0.493 -1.553
C -0.376 -0.545 -1.211
H 0.612 -1.675 0.367
H -2.729 -0.367 -2.473
H -3.820 -0.331 -1.085
H 0.390 0.034 2.401
H -0.325 -1.157 -2.114
C 1.293 0.364 0.487
C -2.816 -0.077 -1.426
C -1.752 -0.764 -0.577
H 3.758 -0.662 -0.879
H -1.611 1.469 2.061
C 0.351 0.790 1.611
H 1.656 -1.181 -0.943

Rotational constants (GHz): 2.331, 0.611, 0.525

**CS[C@@H]1CCC[C@@H](C)CN1, C8H17NS**

27
CS[C@@H]1CCC[C@@H](C)CN1 C8H17NS
H 2.572 0.046 -0.754
N -0.860 -0.294 0.314
H -4.002 -0.111 -2.548
H 0.777 1.113 -1.727
C 1.444 -1.129 0.652
S -1.765 0.551 -2.183
C 0.337 1.543 -0.823
H 3.050 0.258 0.917
C 1.363 1.448 0.307
H -3.392 -0.855 -1.070
C 0.118 -1.300 -0.091
H -1.669 1.551 -0.023
H 0.606 -0.407 2.513
H -1.760 -0.705 0.504
C -3.414 0.066 -1.651
C 2.181 0.155 0.262
H 0.752 -2.159 2.431
C -1.000 0.857 -0.535
H 2.080 -1.966 0.346
H 2.057 2.284 0.203
H -0.288 -2.284 0.148
C 1.237 -1.220 2.159
H -3.885 0.859 -1.073
H 2.192 -1.171 2.682
H 0.121 2.585 -1.059
H 0.276 -1.280 -1.175
H 0.872 1.565 1.274

Rotational constants (GHz): 2.123, 0.707, 0.604

**CS[C@@H]1CCC[C@@H](C)N(C(F)F)CC1, C10H19F2NS**

33
CS[C@@H]1CCC[C@@H](C)N(C(F)F)CC1 C10H19F2NS
H -1.777 -0.487 2.391
H -0.102 -0.566 1.933
C -1.466 -1.104 0.326
H -0.320 -2.921 0.550
H 1.509 1.923 -0.572
C 0.964 1.102 -0.109
H -2.154 1.513 1.148
H -1.795 2.992 -0.370
H 0.464 1.757 2.707
C 1.623 -2.758 -2.691
F -0.014 3.822 -0.034
H -0.678 -2.485 -1.103
H -1.147 1.704 3.418
C -1.093 -0.285 1.567
F -0.464 2.733 -1.847
H -0.677 3.063 2.387
H 0.583 -3.062 -2.789
H 1.458 -1.369 0.738
H 0.453 -0.089 -1.824
H 2.247 -3.493 -3.193
C -0.587 1.988 2.527
H 1.429 0.941 0.866
C 1.032 -1.491 -0.262
H 2.158 -0.085 -1.400
C -0.746 2.748 -0.516
H -1.698 -0.417 -0.488
H -2.372 -1.682 0.515
C -0.379 -2.075 -0.137
N -0.420 1.534 0.066
H 1.773 -1.790 -3.163
S 2.156 -2.739 -0.971
C 1.150 -0.144 -0.986
C -1.112 1.223 1.316

Rotational constants (GHz): 0.958, 0.351, 0.298

**CS[C@@H]1CCC[C@@H](/C=C/S(C)(=O)=O)[C@H]1[C@H](N)C(C)=O, C13H23NO3S2**

42
CS[C@@H]1CCC[C@@H](/C=C/S(C)(=O)=O)[C@H]1[C@H](N)C(C)=O C13H23NO3S2
O 2.069 -2.975 1.465
H 1.356 2.970 0.723
O 1.105 -1.452 3.172
C -0.811 2.917 0.780
H -1.123 -0.987 -2.302
H 0.223 0.268 1.659
H 4.444 -1.633 2.120
H -0.862 2.367 1.724
C 2.022 -0.479 0.941
H -0.022 -2.117 0.080
N -0.797 -1.666 -0.384
C -4.508 0.352 -0.382
S 2.092 -1.718 2.169
H -0.433 1.236 -2.115
S -3.192 0.505 -1.602
H 1.586 1.141 -0.965
H -1.446 -2.379 -0.678
H 1.705 -2.895 -1.105
C 0.955 0.317 0.859
C -0.395 -0.818 -1.503
H 0.510 -3.298 -2.322
H -1.933 3.079 -1.049
H -4.715 1.303 0.102
H -4.245 -0.396 0.364
H 0.569 3.276 -0.816
H -1.924 0.387 0.391
C -1.832 1.009 -0.501
H 3.785 -2.356 3.612
C -1.951 2.484 -0.132
H 2.152 -2.801 -2.822
C -0.488 0.689 -1.168
C 1.352 -2.641 -2.106
C 0.708 1.200 -0.322
O 1.598 -0.365 -2.744
H 2.784 -0.541 0.172
C 0.931 -1.195 -2.160
H 3.743 -0.581 3.397
H -2.914 2.666 0.347
H -0.909 3.974 1.028
C 0.521 2.665 0.090
C 3.689 -1.543 2.896
H -5.399 0.028 -0.913

Rotational constants (GHz): 0.447, 0.208, 0.188

**CS[C@@H]1CCC[C@H](F)[C@@H]2CCCCC[C@]12B(O)O, C13H24BFO2S**

42
CS[C@@H]1CCC[C@H](F)[C@@H]2CCCCC[C@]12B(O)O C13H24BFO2S
B 1.412 1.074 1.426
H -0.798 -0.326 -1.944
H -3.557 0.199 1.055
C -0.970 0.726 -1.706
H 3.096 1.258 -2.003
H -2.045 0.889 -1.778
H -0.433 2.658 -2.438
H -0.305 -2.002 2.721
H -2.405 -2.073 1.658
H -0.167 2.102 -0.309
H 1.311 0.392 -3.481
C 1.753 0.068 -0.833
H 1.936 2.221 -1.120
H 1.005 -3.935 0.885
C 1.193 1.349 -2.963
C -0.520 1.069 -0.274
C -2.045 -1.073 1.901
C -2.540 -0.112 0.817
H 1.457 -0.751 -1.491
C 0.674 0.247 0.270
H 1.651 2.771 2.315
C -0.531 -1.123 2.113
H -0.805 1.506 -3.704
S -0.293 -2.349 -0.383
H 2.677 -0.269 -0.351
H -2.495 -0.804 2.858
H 1.590 2.114 -3.635
H 1.307 -1.596 1.132
H -1.366 1.490 1.667
C -0.292 1.617 -2.746
H -0.217 -0.268 2.719
H 2.615 -0.357 2.031
C -0.031 -3.863 0.555
F -2.539 2.164 0.200
H -0.697 -3.928 1.414
O 2.411 0.560 2.210
O 1.100 2.383 1.632
C -1.704 1.145 0.687
C 2.049 1.299 -1.697
H -0.244 -4.690 -0.118
H -2.578 -0.622 -0.145
C 0.342 -1.155 0.851

Rotational constants (GHz): 0.428, 0.344, 0.332

**CS[C@@H]1CCC[C@@H](NC(=O)c2ccccc2)[C@@H]2SCCC[C@@H]21, C18H25NOS2**

47
CS[C@@H]1CCC[C@@H](NC(=O)c2ccccc2)[C@@H]2SCCC[C@@H]21 C18H25NOS2
H 0.696 -2.430 4.512
C 0.295 0.130 3.150
C 1.622 -2.212 -4.826
H -1.513 1.805 1.626
H -1.282 -1.106 2.455
H -3.560 -0.452 1.732
C -0.282 -2.041 4.792
H 0.494 -1.355 0.878
C -1.900 0.878 2.055
H -0.521 -2.380 5.797
H 0.258 1.399 -4.911
H -1.040 -2.417 4.109
C -2.750 0.045 -0.189
N 0.953 0.121 -1.300
C -3.107 0.414 1.243
H -0.222 1.383 -0.247
H -3.620 -0.332 -0.725
H -3.857 1.208 1.225
C 0.807 1.571 3.197
C -0.802 -0.183 2.121
H 1.662 1.576 3.874
C 1.043 -0.237 -6.078
H 1.287 -2.121 -2.715
C 1.528 -1.542 -6.040
C -0.227 -0.541 0.740
C 0.657 0.395 -4.904
H 2.241 1.780 0.027
C 0.325 0.465 -2.454
S -1.538 -1.297 -0.271
H 1.140 -0.539 2.961
H 1.821 -2.037 -6.955
C 0.491 0.594 -0.011
H 0.048 2.201 3.666
C 0.771 -0.265 -3.681
H -2.216 1.108 3.075
C 1.656 1.224 0.760
H 1.977 -3.233 -4.796
C 1.248 -1.575 -3.649
H 1.646 -0.606 -1.331
C 1.215 2.193 1.855
H 2.030 2.892 2.047
H -2.364 0.899 -0.747
H 0.961 0.283 -7.022
O -0.531 1.336 -2.507
H 2.315 0.447 1.162
H 0.398 2.797 1.454
S -0.256 -0.242 4.845

Rotational constants (GHz): 0.526, 0.119, 0.116